Relaxed molecules, calculated positions (Å). Atoms in no particular order

15
C3H7O4P
O -1.450 0.927 1.900
H -2.010 1.677 2.118
H 1.520 -2.939 -1.655
P -0.174 1.384 1.088
H 1.661 -1.781 -0.216
O -0.347 2.596 0.297
O 0.209 0.077 0.311
H -0.466 -1.768 -2.422
H 1.631 2.081 1.950
H -0.580 0.594 -1.525
C -0.556 -0.266 -0.853
O 0.951 1.445 2.189
C 0.052 -1.447 -1.526
C 1.139 -2.090 -1.108
H -1.582 -0.488 -0.548

Bonds of each atom but hydrogen, with their lengths:
O1: H2 0.961, P4 1.580
P4: O1 1.580, O6 1.458, O7 1.568, O12 1.575
O6: P4 1.458
O7: P4 1.568, C11 1.434
C11: O7 1.434, H10 1.092, C13 1.489, H15 1.093
O12: P4 1.575, H9 0.961
C13: H8 1.084, C11 1.489, C14 1.330
C14: H3 1.079, H5 1.079, C13 1.330

Double bonds: P4=O6, C13=C14

SMILES: C=CCOP(=O)(O)O

Atoms in the order of the SMILES: C14, C13, C11, O7, P4, O6, O1, O12

18
C7H8O3
O 3.056 -0.780 -2.741
C -1.501 -0.105 1.089
C 2.447 -0.364 -1.785
O -1.224 -0.805 2.028
H -3.834 -0.676 2.126
H 2.258 -1.213 0.158
C 0.165 0.264 -0.940
H 1.418 1.465 -2.101
H 2.880 0.420 0.160
H 3.934 -0.923 -0.372
H -4.435 0.974 1.792
C 2.923 -0.530 -0.371
H 0.730 0.100 -2.964
H -3.118 0.707 2.971
C -0.622 0.120 -0.037
C -3.567 0.373 2.040
C 1.144 0.410 -2.007
O -2.652 0.563 0.952

Bonds of each atom but hydrogen, with their lengths:
O1: C3 1.207
C2: O4 1.204, C15 1.446, O18 1.338
C3: O1 1.207, C12 1.501, C17 1.532
O4: C2 1.204
C7: C15 1.206, C17 1.455
C12: C3 1.501, H6 1.090, H9 1.089, H10 1.085
C15: C2 1.446, C7 1.206
C16: H5 1.086, H11 1.084, H14 1.086, O18 1.434
C17: C3 1.532, C7 1.455, H8 1.094, H13 1.088
O18: C2 1.338, C16 1.434

Double bonds: O1=C3, C2=O4
Triple bond: C7#C15

SMILES: COC(=O)C#CCC(C)=O

Atoms in the order of the SMILES: C16, O18, C2, O4, C15, C7, C17, C3, C12, O1

21
C7H11NO2
H -2.228 1.452 0.586
H -1.223 -2.129 1.103
O 4.518 1.142 -0.478
H -2.643 0.666 -0.939
N 3.310 1.240 -0.300
H -0.168 0.701 1.923
H -1.198 -1.207 -1.839
H 3.383 -0.644 0.680
H 0.220 -0.157 -1.750
C -0.387 -0.872 -1.193
C 1.415 0.185 0.724
O 2.611 2.163 -0.686
H 0.234 -1.734 -0.952
C -1.811 -1.253 0.830
C 0.140 0.246 0.986
C 2.687 0.140 0.433
C -1.814 0.978 -0.304
H -2.219 -0.816 1.742
C -0.960 -0.238 0.067
H -2.647 -1.579 0.209
H -1.221 1.716 -0.843

Bonds of each atom but hydrogen, with their lengths:
O3: N5 1.225
N5: O3 1.225, O12 1.220, C16 1.461
C10: H7 1.090, H9 1.091, H13 1.089, C19 1.522
C11: C15 1.303, C16 1.306
O12: N5 1.220
C14: H2 1.090, H18 1.090, C19 1.529, H20 1.091
C15: H6 1.086, C11 1.303, C19 1.513
C16: N5 1.461, H8 1.077, C11 1.306
C17: H1 1.090, H4 1.090, C19 1.532, H21 1.089
C19: C10 1.522, C14 1.529, C15 1.513, C17 1.532

Double bonds: O3=N5, C11=C15, C11=C16

SMILES: CC(C)(C)C=C=C[N+](=O)[O-]

Atoms in the order of the SMILES: C10, C19, C14, C17, C15, C11, C16, N5, O3, O12